## Conformers, computed (gas phase, atoms numbered as in the SMILES, hydrogens last, from a machine-learned potential, ±0.1 kcal/mol)

### c1nc2nnsc2cc1COc1cnns1

conformer: shape | ΔE (kcal/mol)
1: C8-C9-C10-O11 -36°; C9-C10-O11-C12 -72°; C10-O11-C12-C13 -178° | 0.00
2: C8-C9-C10-O11 -33°; C9-C10-O11-C12 -72°; C10-O11-C12-C13 -1° | 0.10
3: C8-C9-C10-O11 -132°; C9-C10-O11-C12 72°; C10-O11-C12-C13 180° | 0.25
4: C8-C9-C10-O11 -45°; C9-C10-O11-C12 178°; C10-O11-C12-C13 0° | 0.41
5: C8-C9-C10-O11 -89°; C9-C10-O11-C12 180°; C10-O11-C12-C13 1° | 0.43

### O=[N+]([O-])[C@]1(Br)CC[C@@H]1OC(F)(F)F

1: O1-N2-C4-Br5 143°; C7-C8-O9-C10 154°; C8-O9-C10-F11 175° | 0.00
2: O1-N2-C4-Br5 -74°; C7-C8-O9-C10 -27°; C8-O9-C10-F11 76° | 5.25